# Conformers (calculated, isolated molecules, atoms numbered as in the SMILES, hydrogens last, machine-learned potential, ±0.004 eV)

## c1cc(COc2cnco2)ccn1

conformer: shape, energy above the lowest (eV)
1: C2-C3-C4-O5 34°; C3-C4-O5-C6 73°; C4-O5-C6-C7 -2°, 0.000
2: C2-C3-C4-O5 173°; C3-C4-O5-C6 176°; C4-O5-C6-C7 2°, 0.005
3: C2-C3-C4-O5 92°; C3-C4-O5-C6 180°; C4-O5-C6-C7 0°, 0.032
4: C2-C3-C4-O5 48°; C3-C4-O5-C6 61°; C4-O5-C6-C7 -135°, 0.033

## c1cc(COc2nnns2)ccn1

1: C2-C3-C4-O5 74°; C3-C4-O5-C6 79°; C4-O5-C6-N7 4°, 0.000
2: C2-C3-C4-O5 89°; C3-C4-O5-C6 -179°; C4-O5-C6-N7 0°, 0.025
3: C2-C3-C4-O5 -145°; C3-C4-O5-C6 71°; C4-O5-C6-N7 178°, 0.128
4: C2-C3-C4-O5 147°; C3-C4-O5-C6 178°; C4-O5-C6-N7 179°, 0.162

19
c1cc(COc2nnns2)ccn1 conformer 1, 0.000 eV
C -1.638 1.681 -1.621
C -0.386 1.082 -1.602
C -0.218 -0.102 -0.890
C 1.120 -0.776 -0.843
O 2.041 -0.053 0.017
C 1.894 -0.259 1.313
N 1.062 -1.105 1.861
N 1.177 -1.081 3.212
N 2.034 -0.275 3.697
S 2.827 0.583 2.469
C -1.322 -0.629 -0.231
C -2.535 0.046 -0.316
N -2.707 1.182 -0.994
H -1.796 2.601 -2.169
H 0.441 1.531 -2.136
H 1.608 -0.747 -1.813
H 1.041 -1.801 -0.491
H -1.235 -1.535 0.351
H -3.410 -0.343 0.189

19
c1cc(COc2nnns2)ccn1 conformer 2, 0.025 eV
C 2.032 -2.363 0.426
C 1.090 -1.426 0.831
C 0.212 -0.905 -0.112
C -0.805 0.121 0.268
O -0.175 1.419 0.106
C -0.947 2.445 0.415
N -2.182 2.358 0.836
N -2.694 3.593 1.065
N -1.923 4.581 0.842
S -0.404 4.060 0.299
C 0.323 -1.354 -1.422
C 1.298 -2.295 -1.729
N 2.146 -2.801 -0.830
H 2.726 -2.785 1.141
H 1.044 -1.111 1.865
H -1.121 0.021 1.305
H -1.685 0.085 -0.371
H -0.338 -0.982 -2.194
H 1.404 -2.662 -2.741

19
c1cc(COc2nnns2)ccn1 conformer 3, 0.128 eV
C -2.301 1.287 0.902
C -1.868 0.119 0.284
C -0.735 0.166 -0.517
C -0.249 -1.066 -1.230
O 1.179 -1.132 -1.305
C 1.824 -1.376 -0.174
N 3.128 -1.481 -0.168
N 3.580 -1.751 1.072
N 2.708 -1.857 1.998
S 1.149 -1.601 1.386
C -0.080 1.385 -0.656
C -0.588 2.491 0.011
N -1.681 2.461 0.780
H -3.180 1.275 1.533
H -2.405 -0.808 0.436
H -0.569 -1.063 -2.269
H -0.632 -1.970 -0.750
H 0.814 1.470 -1.259
H -0.095 3.451 -0.074

19
c1cc(COc2nnns2)ccn1 conformer 4, 0.162 eV
C -2.576 1.964 -0.636
C -2.063 0.702 -0.362
C -0.721 0.584 -0.023
C -0.145 -0.755 0.322
O 1.216 -0.791 -0.120
C 1.882 -1.902 0.144
N 3.128 -2.039 -0.232
N 3.606 -3.242 0.139
N 2.812 -4.019 0.765
S 1.297 -3.286 0.969
C 0.049 1.741 0.018
C -0.559 2.953 -0.283
N -1.849 3.082 -0.603
H -3.618 2.081 -0.904
H -2.703 -0.169 -0.422
H -0.706 -1.553 -0.168
H -0.167 -0.918 1.403
H 1.100 1.700 0.260
H 0.019 3.867 -0.267

## c1cc(COc2nnon2)cnn1

1: C2-C3-C4-O5 -5°; C3-C4-O5-C6 179°; C4-O5-C6-N7 -179°, 0.000
2: C2-C3-C4-O5 113°; C3-C4-O5-C6 -76°; C4-O5-C6-N7 178°, 0.000
3: C2-C3-C4-O5 94°; C3-C4-O5-C6 -178°; C4-O5-C6-N7 180°, 0.034
4: C2-C3-C4-O5 -51°; C3-C4-O5-C6 -72°; C4-O5-C6-N7 -11°, 0.065
5: C2-C3-C4-O5 2°; C3-C4-O5-C6 -180°; C4-O5-C6-N7 -1°, 0.070

18
c1cc(COc2nnon2)cnn1 conformer 1, 0.000 eV
C 2.697 0.894 1.322
C 1.557 0.198 0.920
C 0.691 0.858 0.079
C -0.581 0.269 -0.443
O -0.655 -1.096 -0.017
C -1.747 -1.725 -0.404
N -1.947 -3.040 -0.050
N -3.049 -3.377 -0.546
O -3.581 -2.295 -1.225
N -2.718 -1.239 -1.117
C 1.048 2.159 -0.286
N 2.148 2.774 0.128
N 2.987 2.134 0.946
H 3.421 0.438 1.983
H 1.371 -0.811 1.253
H -0.614 0.307 -1.533
H -1.450 0.808 -0.061
H 0.422 2.745 -0.949

18
c1cc(COc2nnon2)cnn1 conformer 2, 0.000 eV
C -2.220 0.177 -1.509
C -0.855 0.393 -1.316
C -0.130 -0.637 -0.761
C 1.343 -0.551 -0.496
O 1.623 -0.556 0.919
C 1.371 0.580 1.539
N 1.554 0.672 2.902
N 1.261 1.849 3.222
O 0.883 2.539 2.083
N 0.962 1.695 1.010
C -0.842 -1.797 -0.440
N -2.146 -1.950 -0.641
N -2.844 -0.950 -1.184
H -2.852 0.941 -1.939
H -0.395 1.334 -1.581
H 1.859 -1.432 -0.866
H 1.772 0.343 -0.946
H -0.344 -2.649 0.004

18
c1cc(COc2nnon2)cnn1 conformer 3, 0.034 eV
C -2.214 2.249 0.820
C -1.090 1.762 0.156
C -1.004 0.399 -0.019
C 0.155 -0.251 -0.700
O 1.089 -0.639 0.330
C 2.188 -1.204 -0.131
N 3.169 -1.621 0.741
N 4.087 -2.108 0.037
O 3.721 -2.017 -1.295
N 2.489 -1.429 -1.375
C -2.058 -0.360 0.491
N -3.112 0.154 1.116
N -3.192 1.474 1.282
H -2.350 3.307 0.993
H -0.322 2.434 -0.203
H 0.653 0.434 -1.386
H -0.146 -1.142 -1.251
H -2.064 -1.438 0.394

18
c1cc(COc2nnon2)cnn1 conformer 4, 0.065 eV
C 2.078 1.749 -0.220
C 0.742 1.552 0.115
C 0.019 0.680 -0.674
C -1.434 0.399 -0.426
O -1.677 0.052 0.950
C -1.241 -1.142 1.320
N -0.799 -2.111 0.449
N -0.499 -3.114 1.150
O -0.742 -2.808 2.469
N -1.214 -1.532 2.560
C 0.708 0.076 -1.724
N 1.987 0.308 -2.007
N 2.680 1.153 -1.248
H 2.707 2.417 0.351
H 0.298 2.059 0.961
H -1.795 -0.393 -1.079
H -2.035 1.291 -0.575
H 0.216 -0.636 -2.373